## Calculated reaction thermochemistry (gas phase, 298.15 K, ±0.5 kcal/mol)

reaction: ΔH (kcal/mol), Gibbs energy of reaction (kcal/mol)
C=C(C)S(C)=O + water (O) → CS(=O)C(C)(C)O: -17.1, -5.0
C=C(C)S(C)=O + bromine (BrBr) → CS(=O)C(C)(Br)CBr: -26.3, -14.5